Isomers (calculated, gas phase, 298.15 K)

C15H21ClN6S (±0.3 kcal/mol)

isomer	ΔH relative to the lowest isomer listed (kcal/mol)
Cl[C@@H]1CC[C@@H](CSc2nn[nH]c2Cn2nnc3c2CCC3)CC1	0.0
Cl[C@@H]1CC[C@H](CSc2nn[nH]c2Cn2nnc3c2CCC3)CC1	0.5

C10H10ClF3O3 (±0.7 kcal/mol)

isomer	ΔH relative to the lowest isomer listed (kcal/mol)
FC(F)(F)OCOCOCc1ccc(Cl)cc1	0.0
CO[C@H]1C[C@@](Cl)(OC(F)(F)F)Cc2cocc21	8.3

C7H11FN4O2S2 (±0.3 kcal/mol)

isomer	ΔH relative to the lowest isomer listed (kcal/mol)
O=S(=O)(N[C@H]1CC[C@H](F)CN1)c1cnsn1	0.0
O=S(=O)(N[C@H]1CC[C@@H](F)CN1)c1cnsn1	0.2

C10H22N2O4S2 (±0.3 kcal/mol)

isomer	ΔH relative to the lowest isomer listed (kcal/mol)
CN[C@H](CCO)[C@@H]1CCCS[C@@H]1OCS(N)(=O)=O	0.0
CN[C@H](CCO)[C@H]1CCCS[C@H]1OCS(N)(=O)=O	4.2
CN[C@H](CCO)[C@@H]1CCCS[C@H]1OCS(N)(=O)=O	4.3
CN[C@H](CCO)[C@H]1CCCS[C@@H]1OCS(N)(=O)=O	4.7